**Computed proton affinities (isolated molecules, 298.15 K, from a machine-learned potential, ±0.6 kcal/mol)**

**NCc1cc(Cc2ccccc2)ccn1**

ion formed: atom | proton affinity (kcal/mol)
NCc1cc(Cc2ccccc2)cc[nH+]1: N | 239.5
[NH3+]Cc1cc(Cc2ccccc2)ccn1: N | 231.7

**C=CCC1COC(=O)C1Cc1ccccc1**

C=CCC1COC(=[OH+])C1Cc1ccccc1: O | 207.4
C=CCC1C[OH+]C(=O)C1Cc1ccccc1: O | 189.4

**CCOc1nc(C=O)ncc1N(OB(O)O)B(O)O**

CCOc1nc(C=O)[nH+]cc1N(OB(O)O)B(O)O: N | 225.4
CCOc1[nH+]c(C=O)ncc1N(OB(O)O)B(O)O: N | 207.4
CCOc1nc(C=O)ncc1[NH+](OB(O)O)B(O)O: N | 203.6
CCOc1nc(C=[OH+])ncc1N(OB(O)O)B(O)O: O | 203.5
CC[OH+]c1nc(C=O)ncc1N(OB(O)O)B(O)O: O | 189.7
CCOc1nc(C=O)ncc1N([OH+]B(O)O)B(O)O: O | 180.5
CCOc1nc(C=O)ncc1N(OB(O)[OH2+])B(O)O: O | 180.4
CCOc1nc(C=O)ncc1N(OB(O)O)B(O)[OH2+]: O | 179.7

**C#CCCCCCN(C)C**

C#CCCCCC[NH+](C)C: N | 235.6

**CC(=O)c1cccc(NCN(C)C)c1**

CC(=O)c1cccc(NC[NH+](C)C)c1: N | 232.4
CC(=O)c1cccc([NH2+]CN(C)C)c1: N | 221.2
CC(=[OH+])c1cccc(NCN(C)C)c1: O | 213.6

**O=C(O)C(C(=O)O)c1ccc(C(F)(F)F)cc1**

O=C(O)C(C(O)=[OH+])c1ccc(C(F)(F)F)cc1: O | 199.9

**CCc1nc(C(=O)OC)cc(C(C)C)n1**

CCc1nc(C(C)C)cc(C(=O)OC)[nH+]1: N | 228.0
CCc1nc(C(=O)OC)cc(C(C)C)[nH+]1: N | 223.4
CCc1nc(C(=[OH+])OC)cc(C(C)C)n1: O | 210.2

**NC(C(=O)O)C1CC1**

[NH3+]C(C(=O)O)C1CC1: N | 218.8